## Computed tautomeric equilibria (gas phase, 298.15 K, from a machine-learned potential, ±0.018 eV)

tautomer A: tautomer B, ΔH (A to B) (eV), ΔG (A to B) (eV)
CN(CN)C(=O)CC1CC1: CN(CN)C(O)=CC1CC1, 0.930, 0.953
CN(CN)C(=O)CCl: CN(CN)C(O)=CCl, 0.886, 0.893